Calculated isomers of C12H17N3O (isolated molecules, 298.15 K, ±1.1 kJ/mol)

isomer	relative enthalpy (kJ/mol)
CO[C@H]1C[C@H](C)N(/C=N/c2cccnc2)C1	0
CO[C@H]1C[C@@H](C)N(/C=N/c2cccnc2)C1	0
CO[C@H]1C[C@H](C)N(/C=N\c2cccnc2)C1	16
CO[C@H]1C[C@@H](C)N(/C=N\c2cccnc2)C1	20